Calculated positions (nm), relaxed molecules. Atoms in no particular order

{"atoms": ["O", "C", "H", "H", "N", "N", "N", "C", "H", "O", "H", "C", "C", "C", "H", "C", "H", "H", "H", "H"],
 "positions": [[0.4113, 0.1124, 0.149], [-0.0096, 0.0913, -0.0641], [0.1792, -0.0708, 0.202], [-0.3329, -0.208, -0.1927], [-0.2451, -0.1868, -0.1475], [-0.0836, -0.0813, 0.0471], [0.0181, -0.0346, 0.1213], [-0.1043, -0.0092, -0.0647], [-0.1341, -0.164, 0.0734], [0.2741, -0.0498, 0.2116], [0.147, 0.2088, 0.1932], [0.064, 0.071, 0.0543], [-0.2156, -0.0439, -0.1581], [0.1794, 0.1495, 0.1074], [0.0047, 0.1678, -0.1383], [0.2996, 0.0689, 0.1558], [0.216, 0.2191, 0.0325], [-0.1738, -0.2408, -0.1949], [-0.3054, 0.0106, -0.1287], [-0.1891, -0.0103, -0.2586]]}

Bonds of each atom but hydrogen, with their lengths:
O1: C16 0.1201
C2: C8 0.1381, C12 0.1409, H15 0.1075
N5: H4 0.1010, C13 0.1463, H18 0.1012
N6: N7 0.1343, C8 0.1346, H9 0.1004
N7: N6 0.1343, C12 0.1332
C8: C2 0.1381, N6 0.1346, C13 0.1494
O10: H3 0.0977, C16 0.1336
C12: C2 0.1409, N7 0.1332, C14 0.1493
C13: N5 0.1463, C8 0.1494, H19 0.1091, H20 0.1092
C14: H11 0.1092, C12 0.1493, C16 0.1526, H17 0.1086
C16: O1 0.1201, O10 0.1336, C14 0.1526

Double bond: O1=C16
Aromatic bonds: C2:C8, C2:C12, N6:N7, N6:C8, N7:C12

SMILES: NCc1cc(CC(=O)O)n[nH]1

Atoms in the order of the SMILES: N5, C13, C8, C2, C12, C14, C16, O1, O10, N7, N6

---

{"atoms": ["O", "H", "H", "C", "C", "H", "H", "H", "H", "H", "H", "C", "C", "C", "H", "C", "H", "H", "O", "H", "C", "C", "C", "C", "C", "H", "H", "C", "O"],
 "positions": [[-0.1658, -0.117, -0.0065], [0.4869, 0.023, 0.1316], [0.4208, 0.0683, 0.2906], [0.1967, 0.2799, 0.0387], [0.47, 0.1057, 0.2007], [0.2423, 0.3775, 0.0308], [0.0131, 0.3378, -0.0523], [0.5652, 0.1503, 0.2276], [-0.3592, -0.1847, 0.0303], [0.2664, -0.0318, 0.1536], [0.0401, -0.0706, 0.0717], [-0.4115, -0.2761, -0.2118], [-0.2907, -0.2545, -0.1603], [0.2124, 0.05, 0.1085], [-0.1737, 0.2038, -0.0882], [0.0084, 0.1301, 0.0026], [-0.4989, -0.2636, -0.15], [-0.1053, -0.2279, -0.1877], [-0.1777, -0.2708, -0.2345], [-0.4236, -0.3079, -0.3143], [-0.2666, -0.2175, -0.017], [-0.2055, 0.0058, -0.0519], [0.0687, 0.2565, -0.0074], [0.2696, 0.1763, 0.0972], [0.0831, 0.0277, 0.0615], [-0.3054, 0.0097, -0.0936], [-0.2267, -0.3028, 0.0376], [-0.1277, 0.1145, -0.0479], [0.3945, 0.2086, 0.1401]]}

Bonds of each atom but hydrogen, with their lengths:
O1: C21 0.1427, C22 0.1368
C4: H6 0.1080, C23 0.1380, C24 0.1395
C5: H2 0.1091, H3 0.1091, H8 0.1085, O29 0.1413
C12: C13 0.1331, H17 0.1078, H20 0.1080
C13: C12 0.1331, O19 0.1362, C21 0.1499
C14: H10 0.1079, C24 0.1391, C25 0.1394
C16: C23 0.1404, C25 0.1398, C28 0.1460
O19: C13 0.1362, H18 0.0963
C21: O1 0.1427, H9 0.1090, C13 0.1499, H27 0.1089
C22: O1 0.1368, H26 0.1083, C28 0.1337
C23: C4 0.1380, H7 0.1082, C16 0.1404
C24: C4 0.1395, C14 0.1391, O29 0.1360
C25: H11 0.1078, C14 0.1394, C16 0.1398
C28: H15 0.1082, C16 0.1460, C22 0.1337
O29: C5 0.1413, C24 0.1360

Double bonds: C12=C13, C22=C28
Aromatic bonds: C4:C23, C4:C24, C14:C24, C14:C25, C16:C23, C16:C25

SMILES: C=C(O)CO/C=C\c1ccc(OC)cc1

Atoms in the order of the SMILES: C12, C13, O19, C21, O1, C22, C28, C16, C23, C4, C24, O29, C5, C14, C25